**Computed bond lengths and angles (isolated molecules, atoms numbered as in the SMILES, hydrogens last)**

**C=C[C@@H](C[C@@H](C=C)C(N)=O)c1ccccc1**

bond: length (Å)
- C1=C2: 1.333
- C2-C3: 1.506
- C3-C4: 1.528
- C4-C5: 1.527
- C5-C6: 1.500
- C6=C7: 1.333
- C5-C8: 1.533
- C8-N9: 1.356
- C8=O10: 1.216
- C3-C11: 1.516
- C11:C12: 1.396
- C12:C13: 1.389
- C13:C14: 1.392
- C14:C15: 1.389
- C15:C16: 1.392
- C16:C11: 1.393

angle: value (degrees)
- C1-C2-C3: 126.3
- C2-C3-C4: 112.8
- C2-C3-C11: 109.8
- C4-C3-C11: 111.4
- C3-C4-C5: 113.0
- C4-C5-C6: 112.0
- C4-C5-C8: 109.6
- C6-C5-C8: 112.4
- C5-C6-C7: 124.6
- C5-C8-N9: 115.0
- C5-C8-O10: 122.6
- N9-C8-O10: 122.4
- C3-C11-C12: 120.3
- C3-C11-C16: 121.0

**COc1ccc(CSSCC2CCC2)cc1**

bond: length (Å)
- C1-O2: 1.414
- O2-C3: 1.359
- C3:C4: 1.399
- C4:C5: 1.381
- C5:C6: 1.400
- C6-C7: 1.493
- C7-S8: 1.834
- S8-S9: 2.029
- S9-C10: 1.822
- C10-C11: 1.511
- C11-C12: 1.547
- C12-C13: 1.544
- C13-C14: 1.544
- C6:C15: 1.387
- C15:C16: 1.397
- C16:C3: 1.390
- C14-C11: 1.547

angle: value (degrees)
- C1-O2-C3: 116.8
- O2-C3-C4: 115.7
- O2-C3-C16: 124.5
- C4-C3-C16: 119.8
- C3-C4-C5: 120.0
- C4-C5-C6: 121.1
- C5-C6-C7: 121.0
- C5-C6-C15: 118.3
- C7-C6-C15: 120.6
- C6-C7-S8: 112.9
- C7-S8-S9: 103.2
- S8-S9-C10: 103.3
- S9-C10-C11: 108.7
- C10-C11-C12: 118.8